# Computed bonds broken and formed (isolated molecules, 298.15 K, bond dissociation enthalpies in kcal/mol, machine-learned potential, ±0.5 kcal/mol)

O=CC1CCC(O)C1 + C -> COC1CCC(C=O)C1 + [H][H]; broken O-H in O=CC1CCC(O)C1 105.5, C-H in C 104.7; formed O-C in COC1CCC(C=O)C1 83.9, H-H in [H][H] 104.1; ΔH 210.2 - 188.0 = 22.2 kcal/mol

Cc1ccc(C=CC[SiH3])cc1 + F -> CF + [SiH3]CC=Cc1ccccc1; broken C-C in Cc1ccc(C=CC[SiH3])cc1 103.4, F-H in F 136.3; formed C-F in CF 110.3, C-H in [SiH3]CC=Cc1ccccc1 113.0; ΔH 239.7 - 223.3 = 16.4 kcal/mol

C=Cc1ccc(C(C)(C)C)[nH]1 + S -> CC(C)(C)S + C=Cc1ccc[nH]1; broken C-C in C=Cc1ccc(C(C)(C)C)[nH]1 107.6, S-H in S 90.9; formed C-S in CC(C)(C)S 73.0, C-H in C=Cc1ccc[nH]1 119.6; ΔH 198.5 - 192.6 = 5.9 kcal/mol

COP(OC)OCC(N)=O + Cl -> COP(OC)OCCl + NC=O; broken C-C in COP(OC)OCC(N)=O 86.8, Cl-H in Cl 103.0; formed C-Cl in COP(OC)OCCl 83.3, C-H in NC=O 93.8; ΔH 189.8 - 177.1 = 12.7 kcal/mol